## Isomers, calculated (gas phase, 298.15 K)

### C8H4F3N3O2S (±0.012 eV)

isomer	enthalpy above the lowest of these (eV)
FC(F)(F)Oc1ccc(/C=N\c2cnon2)s1	0.210
FC(F)(F)Oc1ccc(/C=N/c2cnon2)s1	0.000

### C12H11F3 (±0.011 eV)

isomer	enthalpy above the lowest of these (eV)
C=C(/C=C\Cc1ccccc1)C(F)(F)F	0.114
C=C(/C=C/Cc1ccccc1)C(F)(F)F	0.000

### C9H15NSi (±0.009 eV)

isomer	enthalpy above the lowest of these (eV)
C[Si](C)(C)/C=C(/C#N)C1CC1	0.092
C[Si](C)(C)/C=C(\C#N)C1CC1	0.000

### C8H12O3 (±0.02 eV)

isomer	enthalpy above the lowest of these (eV)
C#CCC(OC)(OC)[C@H]1CO1	3.430
COC(=O)CO/C=C/C1CC1	1.488
COCc1ccc(COC)o1	1.470
COC(=O)C/C(O)=C/C1CC1	0.717
C=C[C@H](CC=O)COC(C)=O	0.194
O=CC[C@H](C(=O)O)C1CCC1	0.000

### C10H16FN3O3 (±0.012 eV)

isomer	enthalpy above the lowest of these (eV)
OCCC[C@H](O)[C@@H](F)c1cnc(CCO)nn1	0.005
OCCC[C@H](O)[C@H](F)c1cnc(CCO)nn1	0.000

### C13H19N (±0.01 eV)

isomer	enthalpy above the lowest of these (eV)
CC(C)(C)[N@]1C[C@H]1Cc1ccccc1	0.000
CC(C)(C)[N@]1C[C@@H]1Cc1ccccc1	0.000